Calculated geometry (isolated molecules, Å, at the energy minimum)

50
C16H29N3OS
H 2.229 2.081 -1.057
H -1.562 1.422 -3.709
H -0.985 -0.069 2.176
C -3.418 -0.531 -2.981
H -1.023 -2.986 -3.098
C 1.500 0.173 1.139
C 1.124 0.031 2.616
C 0.811 1.378 0.469
H 2.093 2.862 1.369
H 0.034 -1.951 4.148
H -4.499 -0.658 -3.010
C -0.434 -0.923 -2.950
H -1.682 2.219 -2.152
S -2.878 -1.958 -1.970
C -0.195 -0.734 2.531
H -0.642 2.284 2.603
C 0.432 2.473 2.689
H -0.879 0.037 -1.086
H 1.842 -0.659 3.077
H 1.125 1.342 -3.010
H -0.635 -2.451 -1.462
H 1.640 -2.872 -0.297
C 1.285 1.555 -0.943
O 2.838 -1.323 -0.977
H 0.630 1.133 4.382
C -1.742 1.248 -2.643
H 2.820 -2.183 0.840
H -1.523 -1.703 3.746
H 0.637 -2.614 1.929
H 0.541 3.391 3.268
C 0.667 1.122 -2.049
H -0.773 -0.734 -3.971
H -0.755 -2.146 0.936
H 0.628 -1.167 -3.033
C -0.617 0.346 -2.097
C -1.120 -2.161 -2.394
N -3.111 0.783 -2.485
N 1.034 -1.080 0.506
N -0.621 -1.252 3.819
H 0.562 3.494 0.783
H -3.386 0.844 -1.513
H 2.580 0.272 1.004
C 2.098 -1.938 0.046
C 0.133 -1.765 1.445
C 1.021 2.647 1.295
H 2.224 -0.745 -1.445
H -3.044 -0.637 -3.998
H -0.261 1.170 0.458
C 1.112 1.323 3.422
H 2.145 1.611 3.633
SMILES: N[C@@H]1CN(CO)[C@@H]2[C@H]1CCC[C@H]2/C=C\[C@@H]1CCSCNC1